**Reaction enthalpies from bond strengths, calculated (gas phase, 298.15 K, bond dissociation enthalpies in kJ/mol, ±2 kJ/mol)**

Oc1cnco1 + Cl -> Clc1cnco1 + O
Broken: C-O in Oc1cnco1 494, Cl-H in Cl 431
Formed: C-Cl in Clc1cnco1 424, O-H in O 496
ΔH = 925 - 920 = 5 kJ/mol

CCc1cnc(N)nc1 + OO -> Nc1ncc(CCO)cn1 + O
Broken: C-H in CCc1cnc(N)nc1 426, O-O in OO 210
Formed: C-O in Nc1ncc(CCO)cn1 399, H-O in O 496
ΔH = 636 - 895 = -259 kJ/mol

CC(O)(O)C1CCC1 + ClCl -> Cl + CC(O)(O)C1CCC1Cl
Broken: H-C in CC(O)(O)C1CCC1 420, Cl-Cl in ClCl 242
Formed: H-Cl in Cl 431, C-Cl in CC(O)(O)C1CCC1Cl 369
ΔH = 662 - 800 = -138 kJ/mol